# Tautomeric equilibria, calculated (isolated molecules, 298.15 K, machine-learned potential, ±0.016 eV)

tautomer A	tautomer B	ΔH (A to B) (eV)	ΔG (A to B) (eV)
[N-]=[N+]=NC(=O)CCBr	[N-]=[N+]=NC(O)=CCBr	0.769	0.792
C=C(C)CC(O)=NC	C=C(C)CC(=O)NC	-0.609	-0.639
C=C(C)CC(O)=NC	C=C(C)C=C(O)NC	0.263	0.288
C=CCC(N)=NC	C=CCC(=N)NC	-0.011	-0.024
CCCC(O)=NC	CCC=C(O)NC	0.493	0.499
CCCC(O)=NC	CCCC(=O)NC	-0.591	-0.618
CN=C(C)C(N)=O	CN=C(C)C(=N)O	0.648	0.683
CN=C(C)CC(=O)O	CN=C(C)C=C(O)O	0.444	0.483
CN=C(C)CC(=O)O	CNC(C)=CC(=O)O	-0.240	-0.208
CN=C(C)CC(C)=O	C=C(O)CC(=C)NC	0.564	0.640
CN=C(C)CC(C)=O	CNC(C)=CC(C)=O	-0.358	-0.337
CN=C(C)CC(C)=O	C=C(O)C=C(C)NC	0.509	0.575
CN=C(C)CC(C)=O	C=C(C=C(C)O)NC	0.356	0.453
CN=C(C)N	CNC(C)=N	-0.020	-0.045